Calculated enthalpies of isomers (gas phase, 298.15 K)

**C8H7N3 (±0.5 kcal/mol)**

isomer: enthalpy above the lowest of these (kcal/mol)
N#Cc1ccc(C2CC2)nn1: 59.4
c1cc2n[nH]cc2c2c1CN2: 53.5
Nc1ccc2nnccc2c1: 24.7
Nc1cccc2cncnc12: 0.0

**C11H12N2O5 (±0.3 kcal/mol)**

CO/C(Cc1ccc([N+](=O)[O-])cc1)=N\CC(=O)O: 2.7
CO/C(Cc1ccc([N+](=O)[O-])cc1)=N/CC(=O)O: 0.0

**C6H9NOS (±0.19 kcal/mol)**

C=C[C@H](C=O)S/C=C/N: 1.9
C=C[C@H](C=O)S/C=C\N: 0.0

**C6H8F2OS (±0.5 kcal/mol)**

C[S@](=O)C=C=CCC(F)F: 57.2
C=C[C@H](S)O/C=C/C(F)F: 39.9
C=C(CO/C=C\S)C(F)F: 38.9
C=C[C@H](O)S/C=C/C(F)F: 34.0
CS[C@H](C=O)/C=C/C(F)F: 24.4
C[C@H]1C[C@@H]2S[C@]2(C(F)F)O1: 17.1
O=C1[C@H](S)CC[C@H]1C(F)F: 0.0

**C10H9N5OS (±0.3 kcal/mol)**

CC(=O)Nc1ccnc(/C=N\c2nncs2)c1: 4.8
CC(=O)Nc1ccnc(/C=N/c2nncs2)c1: 0.0

**C7H11NO (±0.19 kcal/mol)**

C=C/C=C(/CC)C(N)=O: 1.0
C=C/C=C(\CC)C(N)=O: 0.0

**C3H9BOS (±0.3 kcal/mol)**

CSCBCO: 7.9
OCCBCS: 0.0

**C13H23NS (±0.2 kcal/mol)**

C=C[C@H](N[C@@H]1CCSC1)[C@H]1CCC[C@H]1C: 2.6
C=C[C@H](N[C@H]1CCSC1)[C@@H]1CCC[C@@H]1C: 1.3
C=C[C@H](N[C@H]1CCSC1)[C@@H]1CCC[C@H]1C: 0.0
C=C[C@H](N[C@H]1CCSC1)[C@H]1CCC[C@@H]1C: 0.0